Conformers (computed, isolated molecules, atoms numbered as in the SMILES, hydrogens last, machine-learned potential, ±0.4 kJ/mol):

N[C@@H]1NCN[C@]1(NS(=O)(=O)C1CCCCC1)C(F)F

| conformer | shape | relative energy (kJ/mol) |
| --- | --- | --- |
| 1 | H20-N1-C2-N3 -166°; N5-C6-N7-S8 83°; C6-N7-S8-O9 55°; N7-S8-C11-C12 174°; N5-C6-C17-F18 65°; S8 on C11 equatorial | 0.0 |
| 2 | H20-N1-C2-N3 -172°; N5-C6-N7-S8 160°; C6-N7-S8-O9 -111°; N7-S8-C11-C12 -66°; N5-C6-C17-F18 59°; S8 on C11 equatorial; hydrogen bond N1-H···O10 2.08 Å | 0.5 |
| 3 | H20-N1-C2-N3 -172°; N5-C6-N7-S8 159°; C6-N7-S8-O9 -108°; N7-S8-C11-C12 175°; N5-C6-C17-F18 59°; S8 on C11 equatorial; hydrogen bond N1-H···O10 2.08 Å | 1.4 |
| 4 | H20-N1-C2-N3 -166°; N5-C6-N7-S8 163°; C6-N7-S8-O9 -112°; N7-S8-C11-C12 -62°; N5-C6-C17-F18 55°; S8 on C11 equatorial | 15.2 |
| 5 | H20-N1-C2-N3 -55°; N5-C6-N7-S8 161°; C6-N7-S8-O9 -104°; N7-S8-C11-C12 -66°; N5-C6-C17-F18 69°; S8 on C11 equatorial | 23.3 |

N[C@@H]1NCN[C@@H]2[C@@H]3[C@@H](CC[C@H]3[C@@H](O)c3ccncc3)[C@@H]21

| conformer | shape | relative energy (kJ/mol) |
| --- | --- | --- |
| 1 | H21-N1-C2-N3 -47°; C10-C11-C12-O13 61°; C11-C12-O13-H37 -179°; C11-C12-C14-C15 86°; N1 on C2 equatorial; C7 on C6 axial; C8 on C20 axial | 0.0 |
| 2 | H21-N1-C2-N3 179°; C10-C11-C12-O13 62°; C11-C12-O13-H37 -180°; C11-C12-C14-C15 89° | 0.6 |
| 3 | H21-N1-C2-N3 180°; C10-C11-C12-O13 177°; C11-C12-O13-H37 -53°; C11-C12-C14-C15 -84°; N1 on C2 equatorial; C7 on C6 axial; C8 on C20 axial | 2.0 |
| 4 | H21-N1-C2-N3 -61°; C10-C11-C12-O13 61°; C11-C12-O13-H37 -62°; C11-C12-C14-C15 79°; N1 on C2 equatorial; C7 on C6 axial; C8 on C20 axial | 4.2 |
| 5 | H21-N1-C2-N3 -49°; C10-C11-C12-O13 56°; C11-C12-O13-H37 54°; C11-C12-C14-C15 -121° | 4.2 |

N[C@@H]1NCN[C@@H]2[C@@H]3[C@H](CC[C@@H]3[C@@H](O)c3ccncc3)[C@H]21

| conformer | shape | relative energy (kJ/mol) |
| --- | --- | --- |
| 1 | H21-N1-C2-N3 174°; C10-C11-C12-O13 60°; C11-C12-O13-H37 68°; C11-C12-C14-C15 159°; N1 on C2 equatorial; C7 on C6 equatorial; C8 on C20 equatorial | 0.0 |
| 2 | H21-N1-C2-N3 -50°; C10-C11-C12-O13 65°; C11-C12-O13-H37 -52°; C11-C12-C14-C15 -63°; N1 on C2 equatorial; C7 on C6 equatorial; C8 on C20 equatorial | 0.3 |
| 3 | H21-N1-C2-N3 -50°; C10-C11-C12-O13 -58°; C11-C12-O13-H37 -65°; C11-C12-C14-C15 70°; N1 on C2 equatorial; C7 on C6 equatorial; C8 on C20 equatorial | 8.3 |
| 4 | H21-N1-C2-N3 176°; C10-C11-C12-O13 172°; C11-C12-O13-H37 -173°; C11-C12-C14-C15 -99°; N1 on C2 equatorial; C7 on C6 equatorial; C8 on C20 equatorial | 9.1 |
| 5 | H21-N1-C2-N3 -51°; C10-C11-C12-O13 175°; C11-C12-O13-H37 26°; C11-C12-C14-C15 -101°; N1 on C2 equatorial; C7 on C6 equatorial; C8 on C20 equatorial | 14.4 |

N[C@@H]1NCS[C@@]1(CO[C@H]1CCC[C@H](O[C@@H](O)Cl)C1)C(F)(F)F

| conformer | shape | relative energy (kJ/mol) |
| --- | --- | --- |
| 1 | H23-N1-C2-N3 -172°; S5-C6-C7-O8 -60°; C6-C7-O8-C9 151°; C7-O8-C9-C10 159°; C12-C13-O14-C15 157°; hydrogen bond N3-H···O8 2.14 Å | 0.0 |
| 2 | H23-N1-C2-N3 51°; S5-C6-C7-O8 -70°; C6-C7-O8-C9 165°; C7-O8-C9-C10 64°; C12-C13-O14-C15 117°; hydrogen bond N1-H···O8 2.25 Å | 5.1 |
| 3 | H23-N1-C2-N3 -68°; S5-C6-C7-O8 -69°; C6-C7-O8-C9 166°; C7-O8-C9-C10 62°; C12-C13-O14-C15 163°; hydrogen bond N1-H···O8 2.25 Å | 5.6 |
| 4 | H23-N1-C2-N3 52°; S5-C6-C7-O8 -72°; C6-C7-O8-C9 155°; C7-O8-C9-C10 154°; C12-C13-O14-C15 103°; hydrogen bond N1-H···O8 2.23 Å | 13.8 |
| 5 | H23-N1-C2-N3 -69°; S5-C6-C7-O8 -180°; C6-C7-O8-C9 -180°; C7-O8-C9-C10 78°; C12-C13-O14-C15 89°; O8 on C9 axial; O14 on C13 equatorial | 15.2 |

N[C@@H]1NCS[C@]1(CO[C@@H]1CCC[C@H](O[C@H](O)Cl)C1)C(F)(F)F

| conformer | shape | relative energy (kJ/mol) |
| --- | --- | --- |
| 1 | H23-N1-C2-N3 56°; S5-C6-C7-O8 56°; C6-C7-O8-C9 -104°; C7-O8-C9-C10 -92°; C12-C13-O14-C15 157°; O8 on C9 equatorial; O14 on C13 equatorial | 0.0 |
| 2 | H23-N1-C2-N3 67°; S5-C6-C7-O8 72°; C6-C7-O8-C9 -174°; C7-O8-C9-C10 -157°; C12-C13-O14-C15 156°; O8 on C9 equatorial; O14 on C13 equatorial; hydrogen bond N3-H···O8 2.11 Å | 7.5 |
| 3 | H23-N1-C2-N3 -167°; S5-C6-C7-O8 61°; C6-C7-O8-C9 -178°; C7-O8-C9-C10 -163°; C12-C13-O14-C15 129°; O8 on C9 equatorial; O14 on C13 equatorial | 10.9 |
| 4 | H23-N1-C2-N3 -163°; S5-C6-C7-O8 176°; C6-C7-O8-C9 164°; C7-O8-C9-C10 -170°; C12-C13-O14-C15 112°; O8 on C9 equatorial; O14 on C13 equatorial | 11.1 |
| 5 | H23-N1-C2-N3 67°; S5-C6-C7-O8 71°; C6-C7-O8-C9 -152°; C7-O8-C9-C10 -66°; C12-C13-O14-C15 -39°; O8 on C9 equatorial; O14 on C13 equatorial; hydrogen bond N3-H···O8 2.13 Å | 16.6 |

N[C@@H]1O[C@@H](/C=N/O)CS1

| conformer | shape | relative energy (kJ/mol) |
| --- | --- | --- |
| 1 | H10-N1-C2-O3 66°; O3-C4-C5-N6 -131°; C5-N6-O7-H15 -179° | 0.0 |
| 2 | H10-N1-C2-O3 67°; O3-C4-C5-N6 132°; C5-N6-O7-H15 179° | 3.1 |
| 3 | H10-N1-C2-O3 57°; O3-C4-C5-N6 134°; C5-N6-O7-H15 179° | 3.3 |
| 4 | H10-N1-C2-O3 57°; O3-C4-C5-N6 -118°; C5-N6-O7-H15 -180° | 4.3 |
| 5 | H10-N1-C2-O3 56°; O3-C4-C5-N6 2°; C5-N6-O7-H15 -179° | 8.2 |